A molecule relaxed and distorted: calculated positions (Å); atoms in the order of the SMILES, hydrogens last

NC[C@H](Cl)CC1CCC1

1013 meV higher:
23
positions
N -3.141 1.420 0.834
C -1.936 2.019 0.291
C -1.155 0.978 -0.393
Cl -1.835 0.478 -1.939
C -0.469 -0.069 0.350
C 0.614 -0.867 -0.341
C 1.379 -1.932 0.476
C 2.662 -1.520 -0.278
C 1.972 -0.183 -0.627
H -2.916 0.711 1.517
H -3.665 0.970 0.095
H -2.226 2.837 -0.368
H -1.366 2.455 1.115
H -0.155 1.682 -0.857
H -1.301 -0.722 0.622
H -0.063 0.347 1.280
H 0.225 -1.311 -1.258
H 1.432 -1.647 1.527
H 1.047 -2.966 0.403
H 3.592 -1.480 0.285
H 2.811 -2.130 -1.167
H 2.187 0.577 0.126
H 2.137 0.238 -1.616

Relaxed:
23
positions
N -3.141 1.420 0.834
C -1.936 2.019 0.291
C -0.989 1.096 -0.470
Cl -1.835 0.478 -1.939
C -0.469 -0.069 0.350
C 0.614 -0.867 -0.341
C 1.379 -1.932 0.476
C 2.662 -1.520 -0.278
C 1.972 -0.183 -0.627
H -2.916 0.711 1.517
H -3.665 0.970 0.095
H -2.226 2.837 -0.368
H -1.366 2.455 1.115
H -0.155 1.682 -0.857
H -1.301 -0.722 0.622
H -0.063 0.347 1.280
H 0.225 -1.311 -1.258
H 1.432 -1.647 1.527
H 1.047 -2.966 0.403
H 3.592 -1.480 0.285
H 2.811 -2.130 -1.167
H 2.187 0.577 0.126
H 2.137 0.238 -1.616